Calculated geometry of CS[C@H](C)CS, C4H10S2 (gas phase, Å, at the energy minimum):

Rotational constants (GHz): 2.999, 1.564, 1.261

16
CS[C@H](C)CS
C 2.246 0.190 -0.635
S 1.107 0.834 0.602
C -0.481 0.417 -0.171
C -1.578 1.112 0.621
C -0.703 -1.088 -0.308
S -0.815 -2.006 1.249
H 2.032 0.621 -1.612
H 3.245 0.492 -0.330
H 2.212 -0.895 -0.692
H -0.449 0.829 -1.183
H -1.582 0.771 1.654
H -1.436 2.190 0.607
H -2.552 0.881 0.188
H 0.069 -1.533 -0.933
H -1.659 -1.259 -0.805
H 0.345 -1.558 1.747